**Calculated bond dissociation enthalpy by substituent (isolated molecules, 298.15 K, machine-learned potential, ±0.5 kcal/mol)**

substituent      molecule                              product                                       bond dissociation enthalpy (kcal/mol)
methylthio       CSc1cccc2ccc(C(F)(F)F)cc12            CSc1cc[c]c2ccc(C(F)(F)F)cc12 + [H]            113.4
methylsulfonyl   CS(=O)(=O)c1cccc2ccc(C(F)(F)F)cc12    CS(=O)(=O)c1cc[c]c2ccc(C(F)(F)F)cc12 + [H]    113.5
dimethylamino    CN(C)c1cccc2ccc(C(F)(F)F)cc12         CN(C)c1cc[c]c2ccc(C(F)(F)F)cc12 + [H]         113.8
formyl           O=Cc1cccc2ccc(C(F)(F)F)cc12           O=Cc1cc[c]c2ccc(C(F)(F)F)cc12 + [H]           113.3
nitro            O=[N+]([O-])c1cccc2ccc(C(F)(F)F)cc12  O=[N+]([O-])c1cc[c]c2ccc(C(F)(F)F)cc12 + [H]  113.8
aminomethyl      NCc1cccc2ccc(C(F)(F)F)cc12            NCc1cc[c]c2ccc(C(F)(F)F)cc12 + [H]            113.4
trifluoromethyl  FC(F)(F)c1ccc2cccc(C(F)(F)F)c2c1      FC(F)(F)c1ccc2[c]ccc(C(F)(F)F)c2c1 + [H]      113.6
carbamoyl        NC(=O)c1cccc2ccc(C(F)(F)F)cc12        NC(=O)c1cc[c]c2ccc(C(F)(F)F)cc12 + [H]        113.4
methyl           Cc1cccc2ccc(C(F)(F)F)cc12             Cc1cc[c]c2ccc(C(F)(F)F)cc12 + [H]             113.6
mercapto         FC(F)(F)c1ccc2cccc(S)c2c1             FC(F)(F)c1ccc2[c]ccc(S)c2c1 + [H]             113.9
cyclopropyl      FC(F)(F)c1ccc2cccc(C3CC3)c2c1         FC(F)(F)c1ccc2[c]ccc(C3CC3)c2c1 + [H]         113.5
acetoxy          CC(=O)Oc1cccc2ccc(C(F)(F)F)cc12       CC(=O)Oc1cc[c]c2ccc(C(F)(F)F)cc12 + [H]       114.0
chloro           FC(F)(F)c1ccc2cccc(Cl)c2c1            FC(F)(F)c1ccc2[c]ccc(Cl)c2c1 + [H]            114.0
carboxy          O=C(O)c1cccc2ccc(C(F)(F)F)cc12        O=C(O)c1cc[c]c2ccc(C(F)(F)F)cc12 + [H]        113.3
ethyl            CCc1cccc2ccc(C(F)(F)F)cc12            CCc1cc[c]c2ccc(C(F)(F)F)cc12 + [H]            113.5
vinyl            C=Cc1cccc2ccc(C(F)(F)F)cc12           C=Cc1cc[c]c2ccc(C(F)(F)F)cc12 + [H]           113.5
hydroxy          Oc1cccc2ccc(C(F)(F)F)cc12             Oc1cc[c]c2ccc(C(F)(F)F)cc12 + [H]             114.3
bromo            FC(F)(F)c1ccc2cccc(Br)c2c1            FC(F)(F)c1ccc2[c]ccc(Br)c2c1 + [H]            113.9
methoxy          COc1cccc2ccc(C(F)(F)F)cc12            COc1cc[c]c2ccc(C(F)(F)F)cc12 + [H]            114.2
hydroxymethyl    OCc1cccc2ccc(C(F)(F)F)cc12            OCc1cc[c]c2ccc(C(F)(F)F)cc12 + [H]            113.4
H                FC(F)(F)c1ccc2ccccc2c1                FC(F)(F)c1ccc2[c]cccc2c1 + [H]                113.3
acetyl           CC(=O)c1cccc2ccc(C(F)(F)F)cc12        CC(=O)c1cc[c]c2ccc(C(F)(F)F)cc12 + [H]        113.3
acetamido        CC(=O)Nc1cccc2ccc(C(F)(F)F)cc12       CC(=O)Nc1cc[c]c2ccc(C(F)(F)F)cc12 + [H]       114.0
tert-butyl       CC(C)(C)c1cccc2ccc(C(F)(F)F)cc12      CC(C)(C)c1cc[c]c2ccc(C(F)(F)F)cc12 + [H]      113.5
amino            Nc1cccc2ccc(C(F)(F)F)cc12             Nc1cc[c]c2ccc(C(F)(F)F)cc12 + [H]             114.2
methoxycarbonyl  COC(=O)c1cccc2ccc(C(F)(F)F)cc12       COC(=O)c1cc[c]c2ccc(C(F)(F)F)cc12 + [H]       113.3
cyano            N#Cc1cccc2ccc(C(F)(F)F)cc12           N#Cc1cc[c]c2ccc(C(F)(F)F)cc12 + [H]           113.7
ethynyl          C#Cc1cccc2ccc(C(F)(F)F)cc12           C#Cc1cc[c]c2ccc(C(F)(F)F)cc12 + [H]           113.6
isopropyl        CC(C)c1cccc2ccc(C(F)(F)F)cc12         CC(C)c1cc[c]c2ccc(C(F)(F)F)cc12 + [H]         113.5
fluoro           Fc1cccc2ccc(C(F)(F)F)cc12             Fc1cc[c]c2ccc(C(F)(F)F)cc12 + [H]             114.2

substituent      molecule                    product                              bond dissociation enthalpy (kcal/mol)
dimethylamino    CC1CC(=O)N(N(C)C)C1         CC1[CH]C(=O)N(N(C)C)C1 + [H]         95.4
acetoxy          CC(=O)ON1CC(C)CC1=O         CC(=O)ON1CC(C)[CH]C1=O + [H]         95.8
bromo            CC1CC(=O)N(Br)C1            CC1[CH]C(=O)N(Br)C1 + [H]            95.5
phenyl           CC1CC(=O)N(c2ccccc2)C1      CC1[CH]C(=O)N(c2ccccc2)C1 + [H]      94.9
amino            CC1CC(=O)N(N)C1             CC1[CH]C(=O)N(N)C1 + [H]             95.3
ethynyl          C#CN1CC(C)CC1=O             C#CN1CC(C)[CH]C1=O + [H]             95.1
formyl           CC1CC(=O)N(C=O)C1           CC1[CH]C(=O)N(C=O)C1 + [H]           94.8
hydroxymethyl    CC1CC(=O)N(CO)C1            CC1[CH]C(=O)N(CO)C1 + [H]            95.3
mercapto         CC1CC(=O)N(S)C1             CC1[CH]C(=O)N(S)C1 + [H]             95.4
ethyl            CCN1CC(C)CC1=O              CCN1CC(C)[CH]C1=O + [H]              95.6
nitro            CC1CC(=O)N([N+](=O)[O-])C1  CC1[CH]C(=O)N([N+](=O)[O-])C1 + [H]  95.3
carbamoyl        CC1CC(=O)N(C(N)=O)C1        CC1[CH]C(=O)N(C(N)=O)C1 + [H]        94.8
methylthio       CSN1CC(C)CC1=O              CSN1CC(C)[CH]C1=O + [H]              95.5
methoxycarbonyl  COC(=O)N1CC(C)CC1=O         COC(=O)N1CC(C)[CH]C1=O + [H]         95.0
trifluoromethyl  CC1CC(=O)N(C(F)(F)F)C1      CC1[CH]C(=O)N(C(F)(F)F)C1 + [H]      95.3
aminomethyl      CC1CC(=O)N(CN)C1            CC1[CH]C(=O)N(CN)C1 + [H]            95.4
fluoro           CC1CC(=O)N(F)C1             CC1[CH]C(=O)N(F)C1 + [H]             94.9
cyano            CC1CC(=O)N(C#N)C1           CC1[CH]C(=O)N(C#N)C1 + [H]           95.4
acetyl           CC(=O)N1CC(C)CC1=O          CC(=O)N1CC(C)[CH]C1=O + [H]          94.9
methoxy          CON1CC(C)CC1=O              CON1CC(C)[CH]C1=O + [H]              95.1
vinyl            C=CN1CC(C)CC1=O             C=CN1CC(C)[CH]C1=O + [H]             94.7
cyclopropyl      CC1CC(=O)N(C2CC2)C1         CC1[CH]C(=O)N(C2CC2)C1 + [H]         95.5
tert-butyl       CC1CC(=O)N(C(C)(C)C)C1      CC1[CH]C(=O)N(C(C)(C)C)C1 + [H]      95.3
H                CC1CNC(=O)C1                CC1[CH]C(=O)NC1 + [H]                95.9
chloro           CC1CC(=O)N(Cl)C1            CC1[CH]C(=O)N(Cl)C1 + [H]            95.4
benzyl           CC1CC(=O)N(Cc2ccccc2)C1     CC1[CH]C(=O)N(Cc2ccccc2)C1 + [H]     95.4
methylsulfonyl   CC1CC(=O)N(S(C)(=O)=O)C1    CC1[CH]C(=O)N(S(C)(=O)=O)C1 + [H]    95.3
acetamido        CC(=O)NN1CC(C)CC1=O         CC(=O)NN1CC(C)[CH]C1=O + [H]         95.7
methyl           CC1CC(=O)N(C)C1             CC1[CH]C(=O)N(C)C1 + [H]             95.6
isopropyl        CC1CC(=O)N(C(C)C)C1         CC1[CH]C(=O)N(C(C)C)C1 + [H]         95.7
hydroxy          CC1CC(=O)N(O)C1             CC1[CH]C(=O)N(O)C1 + [H]             94.7
carboxy          CC1CC(=O)N(C(=O)O)C1        CC1[CH]C(=O)N(C(=O)O)C1 + [H]        94.7

substituent      molecule                 product                             bond dissociation enthalpy (kcal/mol)
ethynyl          C#CCCCCCC(C)=O           C#CCCC[CH2] + [CH2]C(C)=O           84.2
ethyl            CCCCCCCC(C)=O            [CH2]CCCCC + [CH2]C(C)=O            83.3
hydroxymethyl    CC(=O)CCCCCCO            [CH2]C(C)=O + [CH2]CCCCO            83.9
hydroxy          CC(=O)CCCCCO             [CH2]C(C)=O + [CH2]CCCO             85.6
formyl           CC(=O)CCCCCC=O           [CH2]C(C)=O + [CH2]CCCC=O           84.0
mercapto         CC(=O)CCCCCS             [CH2]C(C)=O + [CH2]CCCS             85.0
tert-butyl       CC(=O)CCCCCC(C)(C)C      [CH2]C(C)=O + [CH2]CCCC(C)(C)C      84.0
methyl           CCCCCCC(C)=O             [CH2]CCCC + [CH2]C(C)=O             83.9
H                CCCCCC(C)=O              [CH2]CCC + [CH2]C(C)=O              83.9
methylsulfonyl   CC(=O)CCCCCS(C)(=O)=O    [CH2]C(C)=O + [CH2]CCCS(C)(=O)=O    85.4
acetoxy          CC(=O)CCCCCOC(C)=O       [CH2]C(C)=O + [CH2]CCCOC(C)=O       84.0
amino            CC(=O)CCCCCN             [CH2]C(C)=O + [CH2]CCCN             84.9
phenyl           CC(=O)CCCCCc1ccccc1      [CH2]C(C)=O + [CH2]CCCc1ccccc1      83.8
methoxycarbonyl  COC(=O)CCCCCC(C)=O       [CH2]CCCC(=O)OC + [CH2]C(C)=O       84.1
acetyl           CC(=O)CCCCCC(C)=O        [CH2]C(C)=O + [CH2]CCCC(C)=O        84.8
carbamoyl        CC(=O)CCCCCC(N)=O        [CH2]C(C)=O + [CH2]CCCC(N)=O        86.6
fluoro           CC(=O)CCCCCF             [CH2]C(C)=O + [CH2]CCCF             84.2
benzyl           CC(=O)CCCCCCc1ccccc1     [CH2]C(C)=O + [CH2]CCCCc1ccccc1     84.5
isopropyl        CC(=O)CCCCCC(C)C         [CH2]C(C)=O + [CH2]CCCC(C)C         83.8
nitro            CC(=O)CCCCC[N+](=O)[O-]  [CH2]C(C)=O + [CH2]CCC[N+](=O)[O-]  84.6
vinyl            C=CCCCCCC(C)=O           [CH2]CCCC=C + [CH2]C(C)=O           84.0
cyclopropyl      CC(=O)CCCCCC1CC1         [CH2]C(C)=O + [CH2]CCCC1CC1         83.8
acetamido        CC(=O)CCCCCNC(C)=O       [CH2]C(C)=O + [CH2]CCCNC(C)=O       85.8
methoxy          COCCCCCC(C)=O            [CH2]CCCOC + [CH2]C(C)=O            83.6
carboxy          CC(=O)CCCCCC(=O)O        [CH2]C(C)=O + [CH2]CCCC(=O)O        84.6
methylthio       CSCCCCCC(C)=O            [CH2]CCCSC + [CH2]C(C)=O            84.2
aminomethyl      CC(=O)CCCCCCN            [CH2]C(C)=O + [CH2]CCCCN            83.8
cyano            CC(=O)CCCCCC#N           [CH2]C(C)=O + [CH2]CCCC#N           84.0
chloro           CC(=O)CCCCCCl            [CH2]C(C)=O + [CH2]CCCCl            84.1
bromo            CC(=O)CCCCCBr            [CH2]C(C)=O + [CH2]CCCBr            84.2
trifluoromethyl  CC(=O)CCCCCC(F)(F)F      [CH2]C(C)=O + [CH2]CCCC(F)(F)F      83.8
dimethylamino    CC(=O)CCCCCN(C)C         [CH2]C(C)=O + [CH2]CCCN(C)C         84.4